## Proton affinities, computed (gas phase, 298.15 K, machine-learned potential, ±0.5 kcal/mol)

### CC(=O)c1cscc1[N+](=O)[O-]

ion formed: atom; proton affinity (kcal/mol)
CC(=[OH+])c1cscc1[N+](=O)[O-]: O; 208.7

### CC(C)(C)c1cscc1C(=O)O

CC(C)(C)c1cscc1C(O)=[OH+]: O; 201.4

### CC(C)(C)c1cscc1C(N)=O

CC(C)(C)c1cscc1C(N)=[OH+]: O; 214.2

### CC(C)(C)c1cscc1C=O

CC(C)(C)c1cscc1C=[OH+]: O; 205.2